Computed tautomers (gas phase, 298.15 K, from a machine-learned potential, ±2 kJ/mol)

| tautomer A | tautomer B | ΔH (A to B) (kJ/mol) | ΔG (A to B) (kJ/mol) | B at equilibrium (%) |
| --- | --- | --- | --- | --- |
| O=C(O)CC(=O)OC1CCC1 | O=C(C=C(O)O)OC1CCC1 | 32 | 35 | <1 |
| O=C(O)CC(=O)OC1CCC1 | O=C(O)C=C(O)OC1CCC1 | 34 | 37 | <1 |